Conformers of Cc1csc(C(C)C)n1 (computed, isolated molecules, atoms numbered as in the SMILES, hydrogens last, ±0.1 kcal/mol)

conformer: shape | relative energy (kcal/mol)
1: S4-C5-C6-C7 -119° | 0.00
2: S4-C5-C6-C7 58° | 0.31